Relaxed molecules: computed positions (Å); atoms in the order of the SMILES, hydrogens last

atom x y z
C1 -1.143 -0.621 -2.466
C2 -0.702 0.636 -2.421
C3 0.486 1.087 -1.629
C4 0.079 1.867 -0.375
C5 -0.578 0.988 0.661
O6 0.454 0.098 1.174
S7 -0.074 -1.260 1.781
C8 1.455 -1.833 2.421
O9 -0.977 -0.980 2.848
O10 -0.496 -2.118 0.722
H11 -0.644 -1.413 -1.921
H12 -2.019 -0.886 -3.041
H13 -1.241 1.406 -2.964
H14 1.082 0.222 -1.334
H15 1.121 1.723 -2.247
H16 -0.626 2.659 -0.640
H17 0.950 2.346 0.074
H18 -1.374 0.389 0.219
H19 -0.970 1.556 1.502
H20 1.810 -1.128 3.165
H21 1.247 -2.799 2.874
H22 2.159 -1.938 1.602

Bonds of each atom but hydrogen, with their lengths:
C1: C2 1.333, H11 1.083, H12 1.081
C2: C1 1.333, C3 1.497, H13 1.085
C3: C2 1.497, C4 1.532, H14 1.091, H15 1.091
C4: C3 1.532, C5 1.509, H16 1.093, H17 1.091
C5: C4 1.509, O6 1.456, H18 1.090, H19 1.088
O6: C5 1.456, S7 1.578
S7: O6 1.578, C8 1.754, O9 1.426, O10 1.427
C8: S7 1.754, H20 1.085, H21 1.087, H22 1.085
O9: S7 1.426
O10: S7 1.427

Double bonds: C1=C2, S7=O9, S7=O10

SMILES: C=CCCCOS(C)(=O)=O

atom x y z
O1 1.376 0.655 -0.231
C2 0.110 0.154 -0.621
C3 0.163 -1.341 -0.813
C4 1.016 -2.196 0.001
O5 1.408 -1.822 -1.333
C6 -0.875 0.557 0.469
O7 -0.377 0.218 1.747
C8 -1.171 2.044 0.430
F9 -1.799 2.355 -0.769
H10 2.029 0.157 -0.735
H11 -0.205 0.613 -1.563
H12 -0.713 -1.776 -1.280
H13 1.613 -1.756 0.787
H14 0.761 -3.240 0.116
H15 -1.809 0.012 0.328
H16 0.560 0.438 1.728
H17 -1.837 2.309 1.247
H18 -0.251 2.625 0.493

Bonds of each atom but hydrogen, with their lengths:
O1: C2 1.416, H10 0.964
C2: O1 1.416, C3 1.508, C6 1.523, H11 1.094
C3: C2 1.508, C4 1.456, O5 1.432, H12 1.084
C4: C3 1.456, O5 1.440, H13 1.081, H14 1.081
O5: C3 1.432, C4 1.440
C6: C2 1.523, O7 1.413, C8 1.517, H15 1.091
O7: C6 1.413, H16 0.963
C8: C6 1.517, F9 1.389, H17 1.087, H18 1.090
F9: C8 1.389

SMILES: O[C@@H]([C@@H]1CO1)[C@@H](O)CF

atom x y z
N1 -1.579 5.605 -0.463
C2 -1.587 4.804 0.369
C3 -1.609 3.800 1.439
C4 -1.078 2.512 0.999
C5 -0.642 1.447 0.638
C6 -0.123 0.187 0.202
C7 0.356 0.036 -1.102
C8 0.853 -1.187 -1.525
C9 0.872 -2.266 -0.648
C10 1.454 -3.575 -1.091
F11 0.890 -4.610 -0.460
F12 1.296 -3.772 -2.404
F13 2.770 -3.638 -0.844
C14 0.399 -2.127 0.652
C15 -0.098 -0.904 1.077
H16 -2.638 3.688 1.781
H17 -1.029 4.182 2.280
H18 0.332 0.880 -1.777
H19 1.220 -1.303 -2.535
H20 0.414 -2.971 1.325
H21 -0.471 -0.787 2.084

Bonds of each atom but hydrogen, with their lengths:
N1: C2 1.155
C2: N1 1.155, C3 1.467
C3: C2 1.467, C4 1.461, H16 1.090, H17 1.091
C4: C3 1.461, C5 1.206
C5: C4 1.206, C6 1.431
C6: C5 1.431, C7 1.397, C15 1.399
C7: C6 1.397, C8 1.386, H18 1.081
C8: C7 1.386, C9 1.391, H19 1.081
C9: C8 1.391, C10 1.499, C14 1.390
C10: C9 1.499, F11 1.337, F12 1.337, F13 1.340
F11: C10 1.337
F12: C10 1.337
F13: C10 1.340
C14: C9 1.390, C15 1.387, H20 1.080
C15: C6 1.399, C14 1.387, H21 1.080

Triple bonds: N1#C2, C4#C5
Aromatic bonds: C6:C7, C6:C15, C7:C8, C8:C9, C9:C14, C14:C15

SMILES: N#CCC#Cc1ccc(C(F)(F)F)cc1

atom x y z
C1 2.584 -2.859 1.174
C2 1.371 -2.586 0.699
C3 0.930 -1.212 0.336
O4 -0.283 -0.938 1.033
C5 -0.853 0.252 0.777
C6 -0.403 1.210 -0.040
S7 -1.333 2.714 -0.121
C8 -1.794 2.580 -1.854
O9 -2.576 2.506 0.659
H10 3.308 -2.073 1.346
H11 2.885 -3.871 1.398
H12 0.650 -3.377 0.539
H13 0.737 -1.134 -0.740
H14 1.688 -0.473 0.608
H15 -1.774 0.396 1.323
H16 0.521 1.183 -0.599
H17 -0.893 2.552 -2.466
H18 -2.386 3.459 -2.097
H19 -2.381 1.672 -1.976

Bonds of each atom but hydrogen, with their lengths:
C1: C2 1.331, H10 1.082, H11 1.079
C2: C1 1.331, C3 1.488, H12 1.082
C3: C2 1.488, O4 1.426, H13 1.096, H14 1.093
O4: C3 1.426, C5 1.344
C5: O4 1.344, C6 1.337, H15 1.080
C6: C5 1.337, S7 1.770, H16 1.080
S7: C6 1.770, C8 1.798, O9 1.482
C8: S7 1.798, H17 1.090, H18 1.087, H19 1.088
O9: S7 1.482

Double bonds: C1=C2, C5=C6, S7=O9

SMILES: C=CCO/C=C/[S@@](C)=O

atom x y z
C1 4.826 -0.069 -1.911
C2 3.601 0.387 -1.617
C3 2.521 -0.502 -1.247
C4 1.279 -0.122 -0.919
O5 0.960 1.241 -0.869
C6 0.274 1.720 -1.931
F7 -0.074 2.962 -1.655
F8 1.011 1.725 -3.041
F9 -0.824 1.015 -2.193
C10 0.236 -1.116 -0.510
O11 0.321 -2.250 -0.950
C12 -0.839 -0.725 0.427
C13 -1.991 -1.517 0.464
C14 -3.013 -1.244 1.351
C15 -2.901 -0.177 2.250
N16 -3.945 0.134 3.106
C17 -1.744 0.606 2.230
C18 -0.730 0.340 1.324
H19 5.047 -1.127 -1.885
H20 5.624 0.603 -2.183
H21 3.391 1.447 -1.649
H22 2.712 -1.567 -1.214
H23 -2.066 -2.350 -0.221
H24 -3.909 -1.852 1.354
H25 -4.576 -0.620 3.315
H26 -3.695 0.667 3.920
H27 -1.645 1.431 2.923
H28 0.153 0.961 1.331

Bonds of each atom but hydrogen, with their lengths:
C1: C2 1.340, H19 1.081, H20 1.078
C2: C1 1.340, C3 1.447, H21 1.081
C3: C2 1.447, C4 1.340, H22 1.082
C4: C3 1.340, O5 1.401, C10 1.498
O5: C4 1.401, C6 1.352
C6: O5 1.352, F7 1.319, F8 1.332, F9 1.331
F7: C6 1.319
F8: C6 1.332
F9: C6 1.331
C10: C4 1.498, O11 1.219, C12 1.479
O11: C10 1.219
C12: C10 1.479, C13 1.398, C18 1.397
C13: C12 1.398, C14 1.381, H23 1.081
C14: C13 1.381, C15 1.400, H24 1.083
C15: C14 1.400, N16 1.385, C17 1.397
N16: C15 1.385, H25 1.005, H26 1.005
C17: C15 1.397, C18 1.386, H27 1.082
C18: C12 1.397, C17 1.386, H28 1.080

Double bonds: C1=C2, C3=C4, C10=O11
Aromatic bonds: C12:C13, C12:C18, C13:C14, C14:C15, C15:C17, C17:C18

SMILES: C=C/C=C(\OC(F)(F)F)C(=O)c1ccc(N)cc1

atom x y z
S1 -0.443 -0.549 -3.265
C2 -1.247 -0.801 -1.704
N3 -0.775 -0.451 -0.585
C4 0.521 0.206 -0.570
C5 0.948 0.562 0.830
C6 0.607 -0.345 1.974
C7 -0.071 0.992 1.841
H8 -1.421 -1.101 -3.988
H9 -2.211 -1.293 -1.756
H10 0.474 1.113 -1.186
H11 1.267 -0.455 -1.030
H12 1.909 1.056 0.878
H13 1.339 -0.473 2.756
H14 0.009 -1.214 1.745
H15 -1.105 0.979 1.528
H16 0.200 1.774 2.534

Bonds of each atom but hydrogen, with their lengths:
S1: C2 1.774, H8 1.336
C2: S1 1.774, N3 1.264, H9 1.084
N3: C2 1.264, C4 1.453
C4: N3 1.453, C5 1.506, H10 1.097, H11 1.098
C5: C4 1.506, C6 1.499, C7 1.498, H12 1.082
C6: C5 1.499, C7 1.505, H13 1.079, H14 1.079
C7: C5 1.498, C6 1.505, H15 1.080, H16 1.079

Double bond: C2=N3

SMILES: S/C=N\CC1CC1

atom x y z
C1 -3.391 -4.156 -0.766
C2 -1.915 -4.141 -0.370
C3 -1.501 -2.834 0.224
C4 -0.553 -2.034 -0.284
C5 -0.170 -0.761 0.290
C6 0.784 0.036 -0.227
C7 1.171 1.308 0.344
C8 2.123 2.096 -0.180
C9 2.535 3.418 0.337
C10 1.658 4.213 1.256
C11 1.840 4.662 -0.168
H12 -4.025 -3.952 0.097
H13 -3.676 -5.125 -1.172
H14 -3.596 -3.394 -1.516
H15 -1.735 -4.941 0.353
H16 -1.292 -4.355 -1.240
H17 -2.027 -2.515 1.121
H18 -0.028 -2.344 -1.182
H19 -0.692 -0.446 1.188
H20 1.305 -0.280 -1.125
H21 0.654 1.619 1.245
H22 2.638 1.753 -1.073
H23 3.601 3.530 0.489
H24 2.138 4.787 2.034
H25 0.698 3.800 1.524
H26 2.441 5.538 -0.357
H27 1.010 4.513 -0.840

Bonds of each atom but hydrogen, with their lengths:
C1: C2 1.528, H12 1.090, H13 1.089, H14 1.089
C2: C1 1.528, C3 1.494, H15 1.093, H16 1.091
C3: C2 1.494, C4 1.340, H17 1.088
C4: C3 1.340, C5 1.448, H18 1.085
C5: C4 1.448, C6 1.346, H19 1.085
C6: C5 1.346, C7 1.447, H20 1.085
C7: C6 1.447, C8 1.342, H21 1.084
C8: C7 1.342, C9 1.478, H22 1.086
C9: C8 1.478, C10 1.499, C11 1.512, H23 1.083
C10: C9 1.499, C11 1.504, H24 1.079, H25 1.079
C11: C9 1.512, C10 1.504, H26 1.079, H27 1.078

Double bonds: C3=C4, C5=C6, C7=C8

SMILES: CC/C=C/C=C/C=C/C1CC1

atom x y z
C1 -1.115 -2.093 -1.266
O2 -0.181 -2.051 -2.339
C3 -0.257 -0.861 -3.108
N4 -1.573 -0.570 -3.581
C5 0.255 0.340 -2.290
O6 -0.231 1.455 -2.404
N7 1.299 0.038 -1.492
C8 1.806 0.987 -0.512
C9 1.101 0.870 0.812
C10 -0.169 1.423 0.990
C11 -0.851 1.270 2.187
C12 -0.278 0.561 3.247
N13 -0.989 0.359 4.431
C14 0.991 0.009 3.075
C15 1.666 0.164 1.871
H16 -0.957 -1.266 -0.566
H17 -0.941 -3.033 -0.751
H18 -2.135 -2.052 -1.638
H19 0.461 -1.040 -3.912
H20 -1.738 0.426 -3.529
H21 -1.725 -0.898 -4.521
H22 1.469 -0.946 -1.358
H23 2.874 0.810 -0.388
H24 1.669 1.978 -0.937
H25 -0.624 1.972 0.175
H26 -1.835 1.704 2.307
H27 -1.685 1.062 4.620
H28 -0.411 0.193 5.238
H29 1.448 -0.545 3.885
H30 2.652 -0.268 1.758

Bonds of each atom but hydrogen, with their lengths:
C1: O2 1.423, H16 1.095, H17 1.086, H18 1.086
O2: C1 1.423, C3 1.419
C3: O2 1.419, N4 1.428, C5 1.541, H19 1.093
N4: C3 1.428, H20 1.011, H21 1.007
C5: C3 1.541, O6 1.222, N7 1.348
O6: C5 1.222
N7: C5 1.348, C8 1.455, H22 1.008
C8: N7 1.455, C9 1.505, H23 1.090, H24 1.087
C9: C8 1.505, C10 1.397, C15 1.393
C10: C9 1.397, C11 1.386, H25 1.083
C11: C10 1.386, C12 1.398, H26 1.082
C12: C11 1.398, N13 1.396, C14 1.395
N13: C12 1.396, H27 1.007, H28 1.006
C14: C12 1.395, C15 1.389, H29 1.083
C15: C9 1.393, C14 1.389, H30 1.082

Double bond: C5=O6
Aromatic bonds: C9:C10, C9:C15, C10:C11, C11:C12, C12:C14, C14:C15

SMILES: CO[C@@H](N)C(=O)NCc1ccc(N)cc1